Geometry, computed (gas phase, Å, at the energy minimum)

25
C8H11FN4O
H -1.7982 -1.0539 0.9913
C 1.2017 0.1836 -1.7272
H 0.1390 -1.6834 -1.5635
O -3.2476 -0.1931 -2.4488
H -1.5368 0.8861 -1.2307
N 0.6853 2.7828 2.3642
H 1.1036 1.2229 -1.4126
C -0.8970 -1.6624 0.9855
C -1.2584 -0.1261 -1.5099
C 0.2463 -0.8832 0.3747
H -1.0790 -2.5627 0.4019
C 0.4870 0.4101 1.1179
H 2.1757 -0.1845 -1.4101
C 0.0839 -0.6775 -1.1438
H 2.6035 2.2971 2.8844
H -0.6466 -1.9370 2.0086
N -0.4297 2.4306 1.7530
C 1.6862 0.7142 1.7369
H 1.1620 0.1581 -2.8140
N -0.5414 1.2639 1.1401
N -2.0534 -0.8706 -2.1695
C 1.7259 1.9430 2.3623
H -3.7448 -0.8451 -2.9472
H 2.5224 0.0339 1.7277
F 1.4105 -1.6466 0.5290
SMILES: C[C@H](/C=N/O)[C@@](C)(F)c1ccnnn1

35
C10H20F2N2O
N -2.1869 0.5911 -3.2230
C 0.1112 -2.0361 0.3640
F 2.1642 -0.7536 3.1465
H 2.1146 0.6680 1.2007
H -0.8237 -1.7752 0.8680
F 0.9138 -2.5379 2.9930
H -0.3649 -0.3585 -3.5173
H -1.6689 -1.4911 -3.1857
C 1.0641 -1.2681 2.5242
H 0.2114 3.3403 2.6256
N 0.2314 0.8847 0.3067
C 0.2327 2.3081 2.2789
H 2.0234 0.0839 -0.4458
H 0.2005 -0.6851 2.8461
H 1.0823 1.8116 2.7599
H 0.2590 -3.1019 0.5317
H 0.6153 0.9824 -1.7702
H -2.3359 0.6639 -4.2196
H -1.1252 1.0093 1.9975
C -0.0551 -1.7611 -1.1301
C 1.4732 0.1323 0.5015
C 0.3715 2.2675 0.7676
H -0.4403 2.8502 0.3340
H -0.9493 1.5983 -1.2522
C -1.2686 -0.5056 -2.9210
H 1.3220 2.7199 0.4527
H -3.0919 0.4090 -2.8084
H 0.9214 -1.6919 -1.6210
C -0.2258 0.8057 -1.0782
O -0.9820 1.6922 2.6656
H -0.5595 -2.6182 -1.5813
C 1.2685 -1.2869 1.0285
H 2.1998 -1.8355 0.8610
C -0.8885 -0.5181 -1.4428
H -1.8133 -0.5938 -0.8573
SMILES: NC[C@H]1CC[C@H](C(F)F)CN(CCO)C1